# Acidities, computed (gas phase, 298.15 K, ±2 kJ/mol)

## C=CCC(C=O)C(=C)C

ion formed: atom; deprotonation enthalpy (kJ/mol)
C=CC[C-](C=O)C(=C)C: C; 1455

## C=CCC(C=O)CCCl

C=CC[C-](C=O)CCCl: C; 1473

## C=CCC(C=O)Cc1ccco1

C=CC[C-](C=O)Cc1ccco1: C; 1493

## C=CCCC(C=O)CC

C=CCC[C-](C=O)CC: C; 1511